Calculated conformers (isolated molecules, atoms numbered as in the SMILES, hydrogens last, machine-learned potential, ±0.4 kJ/mol)

CC(=O)CC(O)(O)[SiH3]

conformer: shape | ΔE (kJ/mol)
1: C1-C2-C4-C5 117°; C2-C4-C5-O6 62°; C4-C5-O6-H14 -37°; C4-C5-O7-H15 167°; hydrogen bond O6-H···O3 1.93 Å | 0.00
2: C1-C2-C4-C5 179°; C2-C4-C5-O6 -62°; C4-C5-O6-H14 61°; C4-C5-O7-H15 -60°; hydrogen bond O6-H···O3 2.18 Å; hydrogen bond O7-H···O3 2.17 Å | 6.24
3: C1-C2-C4-C5 -165°; C2-C4-C5-O6 -59°; C4-C5-O6-H14 57°; C4-C5-O7-H15 171°; hydrogen bond O6-H···O3 1.99 Å | 10.61
4: C1-C2-C4-C5 -107°; C2-C4-C5-O6 64°; C4-C5-O6-H14 178°; C4-C5-O7-H15 -53° | 12.35

N=C(Cc1ccc(Cl)cc1)OCOC(F)(F)F

1: N1-C2-C3-C4 1°; C2-C3-C4-C5 89°; N1-C2-O11-C12 0°; C2-O11-C12-O13 -177°; O11-C12-O13-C14 -92° | 0.00
2: N1-C2-C3-C4 1°; C2-C3-C4-C5 -91°; N1-C2-O11-C12 -2°; C2-O11-C12-O13 -178°; O11-C12-O13-C14 92° | 0.05
3: N1-C2-C3-C4 -2°; C2-C3-C4-C5 -90°; N1-C2-O11-C12 -1°; C2-O11-C12-O13 176°; O11-C12-O13-C14 75° | 1.23
4: N1-C2-C3-C4 3°; C2-C3-C4-C5 92°; N1-C2-O11-C12 6°; C2-O11-C12-O13 83°; O11-C12-O13-C14 -164° | 2.84
5: N1-C2-C3-C4 104°; C2-C3-C4-C5 74°; N1-C2-O11-C12 -4°; C2-O11-C12-O13 -179°; O11-C12-O13-C14 90° | 4.05